Enthalpies of homolysis, calculated (isolated molecules, 298.15 K, ±0.6 kcal/mol):

CS(=O)(=O)c1cccc(C(=O)NCC(N)=O)c1

bond: radicals formed; enthalpy of homolysis (kcal/mol)
C-H: CS(=O)(=O)c1[c]ccc(C(=O)NCC(N)=O)c1 + [H]; 114.7
N-H: CS(=O)(=O)c1cccc(C(=O)NCC([NH])=O)c1 + [H]; 113.5
C-H: CS(=O)(=O)c1c[c]cc(C(=O)NCC(N)=O)c1 + [H]; 113.3
C-H: CS(=O)(=O)c1[c]c(C(=O)NCC(N)=O)ccc1 + [H]; 112.9
C-H: CS(=O)(=O)c1cc[c]c(C(=O)NCC(N)=O)c1 + [H]; 112.0
N-H: CS(=O)(=O)c1cccc(C(=O)[N]CC(N)=O)c1 + [H]; 107.7
C-H: [CH2]S(=O)(=O)c1cccc(C(=O)NCC(N)=O)c1 + [H]; 104.4
C-C: CS(=O)(=O)c1c[c]ccc1 + NC(=O)CN[C]=O; 102.3
C-N: CS(=O)(=O)c1cccc(C(=O)NC[C]=O)c1 + [NH2]; 101.1
C-N: CS(=O)(=O)c1cccc([C]=O)c1 + [NH]CC(N)=O; 96.8
C-N: CS(=O)(=O)c1cccc(C([NH])=O)c1 + [CH2]C(N)=O; 93.3
C-H: CS(=O)(=O)c1cccc(C(=O)N[CH]C(N)=O)c1 + [H]; 84.8
C-S: C[S](=O)=O + NC(=O)CNC(=O)c1c[c]ccc1; 82.6
C-C: [CH2]NC(=O)c1cccc(S(C)(=O)=O)c1 + N[C]=O; 81.5
C-S: [CH3] + NC(=O)CNC(=O)c1cccc([S](=O)=O)c1; 72.2

C(=CCC1CC1)=Cc1cccs1

C-H: C(=CCC1CC1)=Cc1cc[c]s1 + [H]; 117.3
C-H: C(=CCC1CC1)=Cc1[c]ccs1 + [H]; 115.6
C-H: C(=CCC1CC1)=Cc1c[c]cs1 + [H]; 115.1
C-H: C(=CCC1[CH]C1)=Cc1cccs1 + [H]; 108.8
C-H: C(=CC[C]1CC1)=Cc1cccs1 + [H]; 107.0
C-C: [CH]=C=CCC1CC1 + [c]1cccs1; 100.7
C-C: [CH2]C=C=Cc1cccs1 + [CH]1CC1; 86.3
C-H: C(=C[CH]C1CC1)=Cc1cccs1 + [H]; 86.0
C-H: [C](=C=CCC1CC1)c1cccs1 + [H]; 85.4
C-H: [C](=C=Cc1cccs1)CC1CC1 + [H]; 80.1
C-C: [CH]=C=Cc1cccs1 + [CH2]C1CC1; 69.2

CC(C)CNC(=O)c1cccc(O)c1

C-H: CC(C)CNC(=O)c1cc[c]c(O)c1 + [H]; 114.1
C-H: CC(C)CNC(=O)c1c[c]cc(O)c1 + [H]; 112.8
C-H: CC(C)CNC(=O)c1[c]c(O)ccc1 + [H]; 112.5
C-O: CC(C)CNC(=O)c1c[c]ccc1 + [OH]; 112.1
C-H: CC(C)CNC(=O)c1[c]ccc(O)c1 + [H]; 111.7
N-H: CC(C)C[N]C(=O)c1cccc(O)c1 + [H]; 106.4
C-H: [CH2]C(C)CNC(=O)c1cccc(O)c1 + [H]; 102.5
C-C: CC(C)CN[C]=O + Oc1c[c]ccc1; 101.7
C-H: C[C](C)CNC(=O)c1cccc(O)c1 + [H]; 97.7
C-N: CC(C)C[NH] + O=[C]c1cccc(O)c1; 96.8
C-N: [CH2]C(C)C + [NH]C(=O)c1cccc(O)c1; 95.6
C-H: CC(C)[CH]NC(=O)c1cccc(O)c1 + [H]; 94.0
C-C: [CH3] + C[CH]CNC(=O)c1cccc(O)c1; 89.2
O-H: CC(C)CNC(=O)c1cccc([O])c1 + [H]; 88.4
C-C: C[CH]C + [CH2]NC(=O)c1cccc(O)c1; 81.9

CN(C)N1CCOC(c2ccccc2)C1

C-H: CN(C)N1CCOC(c2cc[c]cc2)C1 + [H]; 110.6
C-H: CN(C)N1CCOC(c2c[c]ccc2)C1 + [H]; 110.2
C-H: CN(C)N1CCOC(c2[c]cccc2)C1 + [H]; 110.1
C-C: CN(C)N1C[CH]OCC1 + [c]1ccccc1; 99.7
C-H: CN(C)N1C[CH]OC(c2ccccc2)C1 + [H]; 95.2
C-H: CN(C)N1[CH]C(c2ccccc2)OCC1 + [H]; 91.3
C-H: CN(C)N1[CH]COC(c2ccccc2)C1 + [H]; 91.0
C-H: [CH2]N(C)N1CCOC(c2ccccc2)C1 + [H]; 90.6
C-H: CN(C)N1CCO[C](c2ccccc2)C1 + [H]; 84.6
C-N: [CH3] + C[N]N1CCOC(c2ccccc2)C1; 62.0
N-N: C[N]C + c1ccc(C2C[N]CCO2)cc1; 55.3

CC(=O)Oc1csc(C(C)(C)C)n1

C-H: CC(=O)Oc1[c]sc(C(C)(C)C)n1 + [H]; 118.7
C-C: CC(=O)Oc1cs[c]n1 + C[C](C)C; 102.9
C-H: [CH2]C(C)(C)c1nc(OC(C)=O)cs1 + [H]; 102.7
C-O: CC([O])=O + CC(C)(C)c1n[c]cs1; 102.2
C-H: [CH2]C(=O)Oc1csc(C(C)(C)C)n1 + [H]; 98.7
C-C: [CH3] + CC(C)(C)c1nc(O[C]=O)cs1; 94.1
C-C: C[C](C)c1nc(OC(C)=O)cs1 + [CH3]; 73.2
C-O: C[C]=O + CC(C)(C)c1nc([O])cs1; 70.7

N#CCC=Cc1cccc(O)c1

C-C: [CH]=CCC#N + Oc1c[c]ccc1; 117.7
C-H: N#CCC=Cc1[c]c(O)ccc1 + [H]; 114.0
C-H: N#CCC=Cc1cc[c]c(O)c1 + [H]; 113.6
C-H: N#CCC=Cc1[c]ccc(O)c1 + [H]; 113.0
C-H: N#CCC=Cc1c[c]cc(O)c1 + [H]; 112.8
C-O: N#CCC=Cc1c[c]ccc1 + [OH]; 111.6
C-H: N#CC[C]=Cc1cccc(O)c1 + [H]; 110.3
C-H: N#CCC=[C]c1cccc(O)c1 + [H]; 105.0
C-C: [C]#N + [CH2]C=Cc1cccc(O)c1; 101.3
C-C: [CH2]C#N + [CH]=Cc1cccc(O)c1; 93.9
O-H: N#CCC=Cc1cccc([O])c1 + [H]; 88.2
C-H: N#C[CH]C=Cc1cccc(O)c1 + [H]; 77.3